Bond dissociation enthalpy by substituent (computed, gas phase, 298.15 K, from a machine-learned potential, ±0.02 eV)

| substituent | molecule | product | bond dissociation enthalpy (eV) |
| --- | --- | --- | --- |
| cyclobutyl | ClC(CCc1cccs1)C1CCC1 | Cl[CH]C1CCC1 + [CH2]Cc1cccs1 | 3.884 |
| difluoromethyl | FC(F)C(Cl)CCc1cccs1 | FC(F)[CH]Cl + [CH2]Cc1cccs1 | 3.967 |
| phenyl | ClC(CCc1cccs1)c1ccccc1 | Cl[CH]c1ccccc1 + [CH2]Cc1cccs1 | 3.419 |
| methoxymethyl | COCC(Cl)CCc1cccs1 | COC[CH]Cl + [CH2]Cc1cccs1 | 3.946 |
| isopropyl | CC(C)C(Cl)CCc1cccs1 | CC(C)[CH]Cl + [CH2]Cc1cccs1 | 3.884 |
| 4-fluorophenyl | Fc1ccc(C(Cl)CCc2cccs2)cc1 | Fc1ccc([CH]Cl)cc1 + [CH2]Cc1cccs1 | 3.429 |
| H | ClCCCc1cccs1 | [CH2]Cl + [CH2]Cc1cccs1 | 3.909 |
| propargyl | C#CCC(Cl)CCc1cccs1 | C#CC[CH]Cl + [CH2]Cc1cccs1 | 3.953 |

| substituent | molecule | product | bond dissociation enthalpy (eV) |
| --- | --- | --- | --- |
| phosphono | O=P(O)(O)c1ccc(C(F)(F)F)cc1 | O=P(O)(O)c1[c]cc(C(F)(F)F)cc1 + [H] | 4.938 |
| sulfooxy | O=S(=O)(O)Oc1ccc(C(F)(F)F)cc1 | O=S(=O)(O)Oc1[c]cc(C(F)(F)F)cc1 + [H] | 5.013 |
| 2-oxopropyl | CC(=O)Cc1ccc(C(F)(F)F)cc1 | CC(=O)Cc1[c]cc(C(F)(F)F)cc1 + [H] | 4.912 |
| cyclopropyl | FC(F)(F)c1ccc(C2CC2)cc1 | FC(F)(F)c1c[c]c(C2CC2)cc1 + [H] | 4.884 |
| chloromethyl | FC(F)(F)c1ccc(CCl)cc1 | FC(F)(F)c1c[c]c(CCl)cc1 + [H] | 4.933 |
| carboxymethyl | O=C(O)Cc1ccc(C(F)(F)F)cc1 | O=C(O)Cc1[c]cc(C(F)(F)F)cc1 + [H] | 4.912 |
| acetyl | CC(=O)c1ccc(C(F)(F)F)cc1 | CC(=O)c1[c]cc(C(F)(F)F)cc1 + [H] | 4.875 |
| allyl | C=CCc1ccc(C(F)(F)F)cc1 | C=CCc1[c]cc(C(F)(F)F)cc1 + [H] | 4.916 |
| dimethylphosphoryl | CP(C)(=O)c1ccc(C(F)(F)F)cc1 | CP(C)(=O)c1[c]cc(C(F)(F)F)cc1 + [H] | 4.856 |
| ethyl | CCc1ccc(C(F)(F)F)cc1 | CCc1[c]cc(C(F)(F)F)cc1 + [H] | 4.905 |
| hydroxy | Oc1ccc(C(F)(F)F)cc1 | Oc1[c]cc(C(F)(F)F)cc1 + [H] | 4.940 |
| ethynyl | C#Cc1ccc(C(F)(F)F)cc1 | C#Cc1[c]cc(C(F)(F)F)cc1 + [H] | 4.970 |
| cyanomethyl | N#CCc1ccc(C(F)(F)F)cc1 | N#CCc1[c]cc(C(F)(F)F)cc1 + [H] | 4.932 |
| hydroxymethyl | OCc1ccc(C(F)(F)F)cc1 | OCc1[c]cc(C(F)(F)F)cc1 + [H] | 4.892 |
| phosphonooxy | O=P(O)(O)Oc1ccc(C(F)(F)F)cc1 | O=P(O)(O)Oc1[c]cc(C(F)(F)F)cc1 + [H] | 5.005 |
| fluoromethyl | FCc1ccc(C(F)(F)F)cc1 | FCc1[c]cc(C(F)(F)F)cc1 + [H] | 4.909 |
| acetamido | CC(=O)Nc1ccc(C(F)(F)F)cc1 | CC(=O)Nc1[c]cc(C(F)(F)F)cc1 + [H] | 4.922 |
| dimethoxyphosphoryl | COP(=O)(OC)c1ccc(C(F)(F)F)cc1 | COP(=O)(OC)c1[c]cc(C(F)(F)F)cc1 + [H] | 4.936 |
| isopropenyl | C=C(C)c1ccc(C(F)(F)F)cc1 | C=C(C)c1[c]cc(C(F)(F)F)cc1 + [H] | 4.868 |